Calculated positions (Å) and forces (kcal/mol/Å, ±0.2), a distorted molecule. Atoms in the order of the SMILES, hydrogens last

## C=C[C@H](N=C=O)[C@H]1CO1

Energy above the relaxed shape: 180.1 kcal/mol

atom x y z Fx Fy Fz
C1 2.440 -0.159 -0.660 173.4 -100.5 197.7
C2 1.394 0.231 -0.965 -397.1 243.0 -92.6
C3 0.144 0.876 -0.059 53.2 -200.0 34.5
N4 0.343 0.251 1.357 312.9 -25.9 -624.0
C5 -0.131 0.379 2.250 -438.7 51.0 732.5
O6 -0.923 0.354 3.330 113.7 11.8 -127.8
C7 -1.158 0.219 -0.513 41.7 -33.2 -74.1
C8 -1.574 -1.270 -0.283 55.4 216.5 9.1
O9 -2.203 0.129 0.263 -36.6 -28.0 26.8
H10 2.505 -0.474 0.340 23.1 -7.5 31.5
H11 3.061 -0.417 -1.313 129.2 -45.2 -114.6
H12 1.086 0.749 -1.875 17.6 -25.2 -21.6
H13 -0.019 1.861 0.037 6.8 84.0 4.4
H14 -1.329 0.505 -1.568 -3.3 4.4 6.5
H15 -1.197 -1.624 0.519 54.7 -74.4 113.4
H16 -2.237 -1.593 -0.870 -106.1 -71.0 -101.6